**Reaction enthalpies from bond strengths, computed (gas phase, 298.15 K, bond dissociation enthalpies in kcal/mol, from a machine-learned potential, ±0.6 kcal/mol)**

OCc1nccc(-c2ccccc2)n1 + OO (hydrogen peroxide) → Oc1nccc(-c2ccccc2)n1 + OCO; broken C-C in OCc1nccc(-c2ccccc2)n1 100.0, O-O in OO (hydrogen peroxide) 50.1; formed C-O in Oc1nccc(-c2ccccc2)n1 117.9, C-O in OCO 98.7; ΔH 150.1 - 216.6 = -66.5 kcal/mol